**Conformers, computed (isolated molecules, atoms numbered as in the SMILES, hydrogens last, ±0.1 kcal/mol)**

ClC=C=CCc1cccs1

conformer: shape | relative energy (kcal/mol)
1: C3-C4-C5-C6 121°; C4-C5-C6-C7 122° | 0.00
2: C3-C4-C5-C6 118°; C4-C5-C6-C7 -70° | 0.41
3: C3-C4-C5-C6 -117°; C4-C5-C6-C7 85° | 0.43
4: C3-C4-C5-C6 -119°; C4-C5-C6-C7 85° | 0.51

C=CC[C@@H](C=C)C[C@@H](Cl)C=C

1: C1-C2-C3-C4 118°; C2-C3-C4-C5 60°; C3-C4-C5-C6 -121°; C3-C4-C7-C8 55°; C4-C7-C8-Cl9 56° | 0.00
2: C1-C2-C3-C4 116°; C2-C3-C4-C5 169°; C3-C4-C5-C6 -120°; C3-C4-C7-C8 169°; C4-C7-C8-Cl9 164° | 0.23
3: C1-C2-C3-C4 111°; C2-C3-C4-C5 56°; C3-C4-C5-C6 105°; C3-C4-C7-C8 170°; C4-C7-C8-Cl9 175° | 0.65
4: C1-C2-C3-C4 117°; C2-C3-C4-C5 60°; C3-C4-C5-C6 -122°; C3-C4-C7-C8 56°; C4-C7-C8-Cl9 57° | 0.87
5: C1-C2-C3-C4 134°; C2-C3-C4-C5 160°; C3-C4-C5-C6 120°; C3-C4-C7-C8 65°; C4-C7-C8-Cl9 59° | 1.17

COC(=O)[C@@H]1CN[C@](N)(C(C)=O)C1

1: C1-O2-C3-O4 -1°; O2-C3-C5-C6 -102°; N7-C8-N9-H21 -56°; N7-C8-C10-C11 -38° | 0.00
2: C1-O2-C3-O4 -1°; O2-C3-C5-C6 -77°; N7-C8-N9-H21 63°; N7-C8-C10-C11 177° | 0.80
3: C1-O2-C3-O4 -1°; O2-C3-C5-C6 -95°; N7-C8-N9-H21 63°; N7-C8-C10-C11 179°; hydrogen bond N7-H···O12 2.16 Å | 0.84
4: C1-O2-C3-O4 0°; O2-C3-C5-C6 -109°; N7-C8-N9-H21 -64°; N7-C8-C10-C11 -43° | 1.51
5: C1-O2-C3-O4 1°; O2-C3-C5-C6 -120°; N7-C8-N9-H21 -63°; N7-C8-C10-C11 -41° | 1.52